## Computed bonds broken and formed (isolated molecules, 298.15 K, bond dissociation enthalpies in kJ/mol, machine-learned potential, ±2 kJ/mol)

C#Cc1cc(Br)cc(C(N)=O)c1 + hydrogen bromide (Br) → bromoacetylene (C#CBr) + NC(=O)c1cccc(Br)c1; broken C-C in C#Cc1cc(Br)cc(C(N)=O)c1 583, Br-H in hydrogen bromide (Br) 365; formed C-Br in bromoacetylene (C#CBr) 399, C-H in NC(=O)c1cccc(Br)c1 473; ΔH 948 - 872 = 76 kJ/mol